## Conformers (calculated, isolated molecules, atoms numbered as in the SMILES, hydrogens last, from a machine-learned potential, ±0.4 kJ/mol)

### NS(=O)(=O)Cc1cnccn1

conformer: shape, relative energy (kJ/mol)
- 1: H12-N1-S2-O3 54°; N1-S2-C5-C6 64°; S2-C5-C6-C7 94°, 0.0
- 2: H12-N1-S2-O3 -136°; N1-S2-C5-C6 57°; S2-C5-C6-C7 71°, 1.8
- 3: H12-N1-S2-O3 3°; N1-S2-C5-C6 -66°; S2-C5-C6-C7 84°, 4.9
- 4: H12-N1-S2-O3 6°; N1-S2-C5-C6 177°; S2-C5-C6-C7 73°, 5.3

18
NS(=O)(=O)Cc1cnccn1 conformer 1, 0.0 kJ/mol
N -1.93 0.11 1.74
S -0.46 -0.43 2.18
O 0.36 0.72 2.40
O -0.67 -1.42 3.18
C 0.23 -1.28 0.76
C 0.45 -0.35 -0.39
C 1.69 0.26 -0.60
N 1.91 1.10 -1.61
C 0.86 1.33 -2.42
C -0.37 0.74 -2.20
N -0.59 -0.10 -1.19
H -1.90 0.74 0.95
H -2.60 -0.64 1.62
H 1.16 -1.71 1.12
H -0.46 -2.08 0.49
H 2.51 0.07 0.07
H 1.02 2.00 -3.25
H -1.21 0.94 -2.86

18
NS(=O)(=O)Cc1cnccn1 conformer 2, 1.8 kJ/mol
N -1.91 1.44 0.44
S -1.20 0.75 1.74
O -0.06 1.55 2.08
O -2.21 0.44 2.70
C -0.60 -0.80 1.12
C 0.33 -0.66 -0.05
C 1.63 -0.15 0.10
N 2.46 -0.02 -0.93
C 1.99 -0.40 -2.11
C 0.70 -0.91 -2.27
N -0.13 -1.04 -1.24
H -2.91 1.48 0.52
H -1.48 2.32 0.20
H -1.47 -1.39 0.83
H -0.11 -1.26 1.98
H 1.98 0.16 1.08
H 2.65 -0.30 -2.96
H 0.34 -1.22 -3.24

18
NS(=O)(=O)Cc1cnccn1 conformer 3, 4.9 kJ/mol
N 0.55 -0.49 2.38
S 1.77 -0.33 1.29
O 1.86 -1.55 0.57
O 2.89 0.24 1.97
C 1.15 0.93 0.19
C -0.06 0.49 -0.58
C -1.34 0.58 -0.03
N -2.42 0.16 -0.69
C -2.21 -0.35 -1.90
C -0.93 -0.42 -2.45
N 0.15 -0.01 -1.80
H 0.15 -1.41 2.36
H 0.85 -0.22 3.31
H 1.97 1.13 -0.49
H 0.96 1.80 0.81
H -1.49 0.99 0.95
H -3.07 -0.70 -2.45
H -0.78 -0.82 -3.45

18
NS(=O)(=O)Cc1cnccn1 conformer 4, 5.3 kJ/mol
N 3.18 -0.20 -1.10
S 1.69 -0.75 -0.68
O 1.86 -1.63 0.43
O 1.02 -1.17 -1.87
C 0.91 0.73 -0.09
C -0.52 0.46 0.28
C -0.85 -0.27 1.43
N -2.11 -0.52 1.77
C -3.05 -0.04 0.94
C -2.72 0.68 -0.20
N -1.46 0.94 -0.54
H 3.91 -0.65 -0.56
H 3.33 -0.27 -2.10
H 0.95 1.46 -0.89
H 1.50 1.07 0.76
H -0.08 -0.65 2.08
H -4.08 -0.24 1.20
H -3.49 1.07 -0.85

### NS(=O)(=O)Cc1csc(S(N)(=O)=O)n1

- 1: H15-N1-S2-O3 3°; N1-S2-C5-C6 57°; S2-C5-C6-C7 67°; S8-C9-S10-N11 136°; C9-S10-N11-H20 -67°, 0.0
- 2: H15-N1-S2-O3 -132°; N1-S2-C5-C6 57°; S2-C5-C6-C7 64°; S8-C9-S10-N11 136°; C9-S10-N11-H20 -67°, 0.0
- 3: H15-N1-S2-O3 133°; N1-S2-C5-C6 -58°; S2-C5-C6-C7 -66°; S8-C9-S10-N11 135°; C9-S10-N11-H20 65°, 0.7
- 4: H15-N1-S2-O3 -129°; N1-S2-C5-C6 178°; S2-C5-C6-C7 67°; S8-C9-S10-N11 -130°; C9-S10-N11-H20 66°, 1.2
- 5: H15-N1-S2-O3 2°; N1-S2-C5-C6 -66°; S2-C5-C6-C7 88°; S8-C9-S10-N11 -135°; C9-S10-N11-H20 -65°, 1.5

### NS(=O)(=O)Cc1nccnn1

- 1: H12-N1-S2-O3 -61°; N1-S2-C5-C6 -72°; S2-C5-C6-N7 -115°, 0.0
- 2: H12-N1-S2-O3 -167°; N1-S2-C5-C6 73°; S2-C5-C6-N7 -56°, 3.9
- 3: H12-N1-S2-O3 -39°; N1-S2-C5-C6 -75°; S2-C5-C6-N7 -134°, 5.1
- 4: H12-N1-S2-O3 163°; N1-S2-C5-C6 76°; S2-C5-C6-N7 -46°, 7.3
- 5: H12-N1-S2-O3 128°; N1-S2-C5-C6 -177°; S2-C5-C6-N7 -82°, 11.9

17
NS(=O)(=O)Cc1nccnn1 conformer 1, 0.0 kJ/mol
N -1.00 1.93 1.57
S -0.63 0.43 2.06
O -1.67 -0.44 1.63
O -0.25 0.53 3.43
C 0.84 -0.07 1.16
C 0.53 -0.33 -0.28
N 0.67 -1.59 -0.73
C 0.35 -1.77 -2.00
C -0.11 -0.70 -2.77
N -0.23 0.52 -2.28
N 0.10 0.71 -1.00
H -1.06 1.99 0.56
H -0.38 2.62 1.96
H 1.19 -0.98 1.63
H 1.58 0.72 1.27
H 0.45 -2.76 -2.40
H -0.38 -0.82 -3.81

17
NS(=O)(=O)Cc1nccnn1 conformer 2, 3.9 kJ/mol
N 1.60 1.69 -1.10
S 2.12 0.47 -0.16
O 3.32 0.93 0.46
O 2.07 -0.72 -0.94
C 0.91 0.27 1.14
C -0.35 -0.36 0.64
N -0.99 0.24 -0.39
C -2.07 -0.39 -0.80
C -2.50 -1.56 -0.19
N -1.84 -2.08 0.84
N -0.74 -1.47 1.26
H 0.65 1.54 -1.42
H 1.74 2.60 -0.67
H 0.73 1.25 1.58
H 1.37 -0.38 1.88
H -2.62 0.05 -1.63
H -3.38 -2.09 -0.51

17
NS(=O)(=O)Cc1nccnn1 conformer 3, 5.1 kJ/mol
N 2.52 0.57 -0.60
S 1.32 0.42 -1.71
O 1.66 1.30 -2.78
O 0.99 -0.95 -1.97
C -0.07 1.12 -0.84
C -0.62 0.21 0.22
N -1.96 0.07 0.26
C -2.40 -0.74 1.20
C -1.51 -1.37 2.07
N -0.20 -1.18 1.99
N 0.25 -0.37 1.03
H 3.41 0.64 -1.07
H 2.48 -0.16 0.10
H -0.82 1.29 -1.60
H 0.26 2.07 -0.43
H -3.47 -0.89 1.28
H -1.85 -2.04 2.85

17
NS(=O)(=O)Cc1nccnn1 conformer 4, 7.3 kJ/mol
N -1.05 -2.02 1.08
S -1.77 -0.54 1.10
O -2.54 -0.51 2.30
O -2.35 -0.22 -0.16
C -0.38 0.54 1.32
C 0.43 0.73 0.08
N 0.75 -0.36 -0.64
C 1.48 -0.12 -1.72
C 1.87 1.18 -2.04
N 1.52 2.21 -1.28
N 0.78 1.98 -0.20
H -0.71 -2.26 0.16
H -1.67 -2.71 1.47
H 0.22 0.14 2.14
H -0.80 1.50 1.63
H 1.75 -0.96 -2.34
H 2.46 1.41 -2.91

### NS(=O)(=O)Cc1ncncn1

- 1: H12-N1-S2-O3 -171°; N1-S2-C5-C6 72°; S2-C5-C6-N7 121°, 0.0
- 2: H12-N1-S2-O3 -32°; N1-S2-C5-C6 -74°; S2-C5-C6-N7 43°, 4.1
- 3: H12-N1-S2-O3 130°; N1-S2-C5-C6 180°; S2-C5-C6-N7 90°, 10.2

17
NS(=O)(=O)Cc1ncncn1 conformer 1, 0.0 kJ/mol
N 2.52 -0.57 0.07
S 1.86 0.73 0.78
O 1.26 0.29 2.00
O 2.84 1.76 0.75
C 0.51 1.27 -0.28
C -0.65 0.32 -0.22
N -1.82 0.82 0.16
C -2.81 -0.07 0.20
N -2.72 -1.36 -0.11
C -1.50 -1.74 -0.48
N -0.43 -0.95 -0.56
H 3.10 -0.32 -0.72
H 1.83 -1.28 -0.16
H 0.21 2.24 0.10
H 0.91 1.36 -1.29
H -3.78 0.29 0.51
H -1.36 -2.78 -0.74

17
NS(=O)(=O)Cc1ncncn1 conformer 2, 4.1 kJ/mol
N 2.47 -0.17 -0.52
S 1.86 0.76 0.68
O 1.30 1.98 0.18
O 2.86 0.79 1.70
C 0.51 -0.23 1.27
C -0.67 -0.23 0.34
N -0.45 -0.35 -0.97
C -1.55 -0.36 -1.72
N -2.80 -0.27 -1.27
C -2.89 -0.16 0.05
N -1.88 -0.14 0.91
H 1.96 -0.06 -1.38
H 3.47 -0.02 -0.60
H 0.22 0.20 2.22
H 0.89 -1.23 1.43
H -1.41 -0.44 -2.79
H -3.89 -0.09 0.47

17
NS(=O)(=O)Cc1ncncn1 conformer 3, 10.2 kJ/mol
N -0.14 2.72 -1.75
S -0.05 1.81 -0.38
O -1.26 1.99 0.35
O 1.23 2.02 0.21
C -0.07 0.16 -1.07
C 0.01 -0.86 0.02
N -1.14 -1.30 0.54
C -0.99 -2.17 1.54
N 0.16 -2.62 2.02
C 1.24 -2.14 1.40
N 1.23 -1.26 0.39
H 0.69 3.28 -1.87
H -0.99 3.26 -1.77
H 0.79 0.09 -1.73
H -1.01 0.06 -1.62
H -1.90 -2.55 1.99
H 2.20 -2.48 1.73

### NS(=O)(=O)Cc1ncon1

- 1: H11-N1-S2-O3 169°; N1-S2-C5-C6 -68°; S2-C5-C6-N7 55°, 0.0
- 2: H11-N1-S2-O3 -172°; N1-S2-C5-C6 66°; S2-C5-C6-N7 116°, 3.8
- 3: H11-N1-S2-O3 -162°; N1-S2-C5-C6 -74°; S2-C5-C6-N7 52°, 3.9
- 4: H11-N1-S2-O3 144°; N1-S2-C5-C6 72°; S2-C5-C6-N7 101°, 7.4
- 5: H11-N1-S2-O3 -132°; N1-S2-C5-C6 -177°; S2-C5-C6-N7 -78°, 11.4

15
NS(=O)(=O)Cc1ncon1 conformer 1, 0.0 kJ/mol
N 0.58 -1.77 1.18
S -0.93 -1.19 1.00
O -1.80 -2.32 0.94
O -1.10 -0.14 1.94
C -0.99 -0.43 -0.62
C -0.13 0.78 -0.69
N 1.21 0.79 -0.36
C 1.51 2.04 -0.54
O 0.50 2.79 -0.95
N -0.61 1.94 -1.05
H 1.29 -1.06 1.05
H 0.74 -2.61 0.65
H -2.03 -0.16 -0.80
H -0.68 -1.18 -1.35
H 2.46 2.52 -0.40

15
NS(=O)(=O)Cc1ncon1 conformer 2, 3.8 kJ/mol
N 2.24 -0.42 0.46
S 0.97 -0.53 1.47
O 1.42 -0.10 2.74
O 0.38 -1.81 1.26
C -0.22 0.68 0.92
C -0.77 0.36 -0.43
N -2.10 0.05 -0.65
C -2.10 -0.18 -1.91
O -0.91 -0.06 -2.50
N -0.02 0.31 -1.49
H 2.00 -0.58 -0.51
H 2.79 0.41 0.60
H -1.03 0.66 1.65
H 0.26 1.66 0.94
H -2.93 -0.46 -2.54

15
NS(=O)(=O)Cc1ncon1 conformer 3, 3.9 kJ/mol
N 0.81 1.98 0.08
S 1.45 0.69 -0.68
O 2.13 1.20 -1.83
O 2.11 -0.19 0.23
C -0.01 -0.16 -1.25
C -0.71 -0.83 -0.13
N -1.07 -0.20 1.05
C -1.63 -1.17 1.70
O -1.65 -2.33 1.05
N -1.03 -2.09 -0.18
H 0.56 1.79 1.04
H 1.39 2.79 -0.04
H 0.34 -0.90 -1.96
H -0.63 0.57 -1.75
H -2.06 -1.15 2.68

15
NS(=O)(=O)Cc1ncon1 conformer 4, 7.4 kJ/mol
N 1.47 -0.55 -1.62
S -0.17 -0.56 -1.65
O -0.57 -1.64 -2.49
O -0.64 0.78 -1.84
C -0.59 -1.02 0.02
C -0.30 0.07 0.99
N -1.29 0.89 1.50
C -0.60 1.68 2.25
O 0.71 1.44 2.26
N 0.90 0.34 1.41
H 1.87 0.37 -1.59
H 1.85 -1.15 -2.34
H -0.03 -1.93 0.25
H -1.65 -1.22 0.00
H -0.95 2.50 2.85

### NS(=O)(=O)Cn1ccnn1

- 1: H11-N1-S2-O3 -45°; N1-S2-C5-N6 57°; S2-C5-N6-C7 79°, 0.0
- 2: H11-N1-S2-O3 5°; N1-S2-C5-N6 178°; S2-C5-N6-C7 63°, 10.6
- 3: H11-N1-S2-O3 2°; N1-S2-C5-N6 -64°; S2-C5-N6-C7 78°, 11.1

16
NS(=O)(=O)Cn1ccnn1 conformer 1, 0.0 kJ/mol
N -0.50 -2.09 0.75
S -0.53 -0.74 1.65
O -0.09 -1.09 2.96
O -1.77 -0.10 1.40
C 0.75 0.34 0.99
N 0.53 0.61 -0.40
C -0.34 1.47 -0.98
C -0.21 1.21 -2.32
N 0.70 0.21 -2.49
N 1.14 -0.16 -1.33
H 0.34 -2.65 0.87
H -0.78 -1.96 -0.21
H 0.70 1.25 1.58
H 1.71 -0.14 1.11
H -0.95 2.15 -0.42
H -0.70 1.67 -3.16

16
NS(=O)(=O)Cn1ccnn1 conformer 2, 10.6 kJ/mol
N 2.04 -0.05 -2.11
S 0.66 0.44 -1.37
O -0.45 -0.10 -2.09
O 0.77 1.82 -1.06
C 0.77 -0.49 0.16
N -0.33 -0.18 1.02
C -1.65 -0.38 0.85
C -2.22 0.12 1.99
N -1.23 0.61 2.79
N -0.09 0.43 2.21
H 1.85 -0.55 -2.96
H 2.70 0.71 -2.22
H 1.69 -0.19 0.67
H 0.80 -1.54 -0.10
H -2.05 -0.83 -0.05
H -3.25 0.17 2.27

16
NS(=O)(=O)Cn1ccnn1 conformer 3, 11.1 kJ/mol
N -1.73 0.04 1.22
S -0.48 -0.98 1.52
O -0.66 -2.14 0.72
O -0.28 -1.03 2.93
C 0.93 -0.07 0.88
N 0.87 0.14 -0.53
C 0.14 1.04 -1.24
C 0.45 0.77 -2.54
N 1.34 -0.27 -2.57
N 1.59 -0.65 -1.36
H -2.39 -0.36 0.57
H -2.17 0.34 2.08
H 1.80 -0.69 1.10
H 0.98 0.86 1.43
H -0.50 1.76 -0.76
H 0.11 1.24 -3.44